Geometry and vibrations, calculated (gas phase, Å, at the energy minimum):

**C=CC[C@H](C#N)P(C)C, C7H12NP**

21
C=CC[C@H](C#N)P(C)C
C -0.831 1.097 -3.424
C -0.872 0.218 -2.425
C -0.844 0.601 -0.978
C 0.390 0.038 -0.249
C 0.397 -1.419 -0.272
N 0.376 -2.577 -0.231
P 0.507 0.705 1.497
C -0.817 -0.266 2.313
C 1.969 -0.231 2.082
H -0.787 2.162 -3.232
H -0.844 0.778 -4.455
H -0.915 -0.844 -2.644
H -1.742 0.232 -0.477
H -0.832 1.687 -0.878
H 1.290 0.386 -0.762
H -1.796 0.085 1.991
H -0.742 -0.097 3.387
H -0.729 -1.335 2.115
H 2.103 -0.028 3.144
H 2.861 0.115 1.562
H 1.860 -1.307 1.937

Frequencies (harmonic, cm-1): 53, 66, 89, 135, 143, 187, 198, 212, 242, 286, 305, 334, 417, 498, 551, 624, 691, 731, 765, 832, 850, 880, 914, 944, 959, 976, 978, 1025, 1073, 1145, 1185, 1247, 1319, 1322, 1329, 1338, 1352, 1460, 1466, 1471, 1480, 1483, 1490, 1695, 2273, 3029, 3031, 3037, 3056, 3094, 3120, 3121, 3126, 3129, 3143, 3155, 3239
Zero-point energy: 456.3 kJ/mol
Entropy at 298.15 K (vibrations below 60 cm^-1 counted as 60): 443.4 J/(mol K)
Rotational constants (GHz): 2.132, 0.830, 0.724

**C=C(NC)c1ccns1, C6H8N2S**

17
C=C(NC)c1ccns1
C -0.396 1.647 0.359
C 0.124 0.476 -0.048
N 1.401 0.315 -0.573
C 2.307 1.441 -0.549
C -0.676 -0.754 -0.057
C -1.693 -1.143 0.780
C -2.191 -2.409 0.399
N -1.618 -2.984 -0.642
S -0.442 -1.990 -1.218
H 0.189 2.552 0.386
H -1.436 1.703 0.634
H 1.827 -0.563 -0.320
H 2.468 1.837 0.460
H 3.262 1.132 -0.964
H 1.906 2.242 -1.169
H -2.041 -0.567 1.623
H -2.992 -2.935 0.900

Frequencies (harmonic, cm-1): 63, 117, 133, 231, 250, 312, 358, 394, 502, 554, 589, 646, 660, 716, 735, 780, 816, 833, 850, 927, 948, 1052, 1092, 1131, 1156, 1184, 1257, 1292, 1359, 1432, 1458, 1472, 1495, 1511, 1538, 1573, 1672, 3003, 3089, 3143, 3181, 3203, 3235, 3274, 3589
Zero-point energy: 351.7 kJ/mol
Entropy at 298.15 K (vibrations below 60 cm^-1 counted as 60): 384.7 J/(mol K)
Rotational constants (GHz): 3.298, 0.937, 0.758

**CC(=O)N(C)CC(N)=O, C5H10N2O2**

19
CC(=O)N(C)CC(N)=O
C -1.063 1.865 -1.204
C 0.080 0.981 -0.771
O 1.049 0.800 -1.505
N 0.010 0.400 0.453
C -1.172 0.360 1.293
C 1.123 -0.431 0.886
C 0.954 -1.865 0.395
N 1.258 -2.035 -0.912
O 0.562 -2.754 1.130
H -0.759 2.361 -2.118
H -1.954 1.270 -1.404
H -1.313 2.608 -0.449
H -1.493 -0.673 1.433
H -1.983 0.919 0.841
H -0.952 0.788 2.271
H 2.045 0.001 0.504
H 1.136 -0.452 1.972
H 1.424 -1.220 -1.484
H 1.051 -2.923 -1.332

Frequencies (harmonic, cm-1): 48, 70, 100, 108, 168, 206, 277, 300, 363, 430, 461, 491, 544, 590, 609, 660, 734, 795, 898, 957, 1007, 1049, 1060, 1130, 1161, 1179, 1232, 1327, 1352, 1395, 1410, 1458, 1468, 1481, 1490, 1509, 1511, 1548, 1627, 1698, 1766, 3040, 3055, 3086, 3099, 3128, 3152, 3174, 3183, 3530, 3699
Zero-point energy: 417.6 kJ/mol
Entropy at 298.15 K (vibrations below 60 cm^-1 counted as 60): 414.3 J/(mol K)
Rotational constants (GHz): 2.656, 1.227, 0.958

**CS(=O)(=O)c1cc(Br)cc(CO)c1, C8H9BrO3S**

22
CS(=O)(=O)c1cc(Br)cc(CO)c1
C 0.685 3.211 0.295
S -0.440 2.393 -0.796
O -0.111 2.780 -2.135
O -1.763 2.580 -0.279
C -0.020 0.686 -0.603
C 0.907 0.120 -1.469
C 1.215 -1.223 -1.298
Br 2.456 -2.036 -2.463
C 0.625 -1.982 -0.297
C -0.308 -1.397 0.560
C -0.942 -2.217 1.657
O -1.206 -3.552 1.270
C -0.635 -0.055 0.401
H 1.702 3.008 -0.026
H 0.511 2.863 1.309
H 0.461 4.272 0.211
H 1.344 0.706 -2.264
H 0.870 -3.029 -0.187
H -0.257 -2.292 2.501
H -1.846 -1.715 2.009
H -1.867 -3.537 0.575
H -1.381 0.415 1.028

Frequencies (harmonic, cm-1): 28, 32, 86, 110, 131, 164, 202, 213, 243, 269, 291, 318, 329, 339, 392, 463, 487, 510, 538, 570, 635, 697, 760, 807, 891, 908, 923, 942, 976, 979, 992, 1011, 1086, 1128, 1131, 1184, 1211, 1247, 1269, 1327, 1352, 1377, 1383, 1415, 1458, 1460, 1462, 1464, 1509, 1613, 1637, 3034, 3060, 3094, 3166, 3176, 3191, 3209, 3217, 3835
Zero-point energy: 424.3 kJ/mol
Entropy at 298.15 K (vibrations below 60 cm^-1 counted as 60): 488.4 J/(mol K)
Rotational constants (GHz): 0.600, 0.336, 0.228

**CC(=O)Oc1ccc([N+](=O)[O-])[nH]1, C6H6N2O4**

18
CC(=O)Oc1ccc([N+](=O)[O-])[nH]1
C -2.149 -2.352 1.523
C -1.586 -1.264 0.668
O -2.183 -0.627 -0.156
O -0.266 -1.084 0.957
C 0.489 -0.150 0.314
C 1.829 0.075 0.551
C 2.220 1.118 -0.316
C 1.100 1.467 -1.029
N 0.920 2.449 -2.035
O 1.890 3.127 -2.346
O -0.204 2.548 -2.524
N 0.041 0.693 -0.647
H -2.024 -2.093 2.573
H -1.604 -3.276 1.342
H -3.199 -2.482 1.289
H 2.434 -0.454 1.264
H 3.190 1.568 -0.418
H -0.897 0.736 -1.011

Frequencies (harmonic, cm-1): 41, 60, 83, 109, 119, 166, 239, 324, 329, 386, 453, 559, 579, 590, 604, 636, 673, 759, 761, 790, 820, 883, 920, 993, 1010, 1038, 1061, 1072, 1145, 1243, 1258, 1318, 1404, 1411, 1441, 1479, 1487, 1492, 1536, 1578, 1614, 1814, 3070, 3145, 3189, 3274, 3288, 3638
Zero-point energy: 334.2 kJ/mol
Entropy at 298.15 K (vibrations below 60 cm^-1 counted as 60): 436.7 J/(mol K)
Rotational constants (GHz): 2.332, 0.534, 0.436

**CC[C@H]1[C@H](/C=N\O[Si](C)(C)C)[C@]2(N)NCO[C@H]12, C11H23N3O2Si**

40
CC[C@H]1[C@H](/C=N\O[Si](C)(C)C)[C@]2(N)NCO[C@H]12
C 3.917 1.129 -2.993
C 2.431 1.009 -2.686
C 2.170 0.752 -1.215
C 0.695 0.501 -0.820
C 0.083 1.456 0.139
N -1.012 1.284 0.775
O -1.593 0.038 0.442
Si -3.065 -0.157 1.239
C -2.780 -0.117 3.073
C -3.606 -1.836 0.661
C -4.239 1.178 0.709
C 1.086 -0.917 -0.269
N 0.369 -1.970 -0.933
N 1.221 -1.072 1.172
C 2.471 -0.417 1.529
O 3.344 -0.709 0.460
C 2.549 -0.661 -0.707
H 4.353 1.976 -2.464
H 4.094 1.268 -4.058
H 4.454 0.233 -2.677
H 1.992 0.192 -3.265
H 1.911 1.920 -2.991
H 2.647 1.522 -0.602
H 0.042 0.385 -1.688
H 0.572 2.398 0.363
H -2.097 -0.910 3.382
H -3.716 -0.252 3.617
H -2.350 0.839 3.371
H -3.723 -1.859 -0.423
H -4.563 -2.111 1.106
H -2.878 -2.599 0.941
H -5.216 1.051 1.177
H -3.853 2.158 0.990
H -4.378 1.165 -0.372
H -0.621 -1.842 -0.756
H 0.636 -2.855 -0.519
H 0.427 -0.679 1.664
H 2.362 0.674 1.639
H 2.897 -0.828 2.441
H 2.965 -1.337 -1.451

Frequencies (harmonic, cm-1): 18, 28, 53, 57, 86, 100, 126, 134, 152, 154, 157, 162, 184, 195, 201, 231, 241, 249, 262, 284, 298, 314, 361, 383, 426, 436, 484, 540, 606, 618, 640, 678, 684, 701, 704, 722, 769, 772, 778, 794, 837, 871, 872, 875, 893, 907, 920, 942, 949, 954, 959, 1004, 1032, 1049, 1072, 1099, 1100, 1135, 1146, 1151, 1172, 1194, 1215, 1226, 1248, 1264, 1287, 1290, 1291, 1296, 1314, 1324, 1331, 1336, 1364, 1390, 1402, 1420, 1448, 1454, 1461, 1461, 1466, 1468, 1479, 1497, 1507, 1513, 1551, 1651, 1671, 2930, 3023, 3030, 3030, 3032, 3035, 3037, 3063, 3065, 3108, 3110, 3110, 3113, 3113, 3115, 3117, 3119, 3123, 3125, 3153, 3485, 3527, 3571
Zero-point energy: 895.2 kJ/mol
Entropy at 298.15 K (vibrations below 60 cm^-1 counted as 60): 613.7 J/(mol K)
Rotational constants (GHz): 0.820, 0.232, 0.217